Computed positions (Å), a relaxed molecule. Atoms in the order of the SMILES, hydrogens last

## C=CCC[C@@H](F)CC(=O)O

C1: at (2.80, 1.73, -1.94)
C2: at (2.23, 0.61, -1.50)
C3: at (1.64, 0.43, -0.14)
C4: at (0.14, 0.20, -0.18)
C5: at (-0.47, 0.00, 1.19)
F6: at (-0.28, 1.17, 1.93)
C7: at (-1.95, -0.27, 1.17)
C8: at (-2.28, -1.66, 0.71)
O9: at (-1.48, -2.54, 0.51)
O10: at (-3.61, -1.84, 0.56)
H11: at (2.89, 2.59, -1.29)
H12: at (3.20, 1.81, -2.94)
H13: at (2.15, -0.24, -2.17)
H14: at (2.11, -0.42, 0.36)
H15: at (1.86, 1.31, 0.47)
H16: at (-0.08, -0.69, -0.78)
H17: at (-0.36, 1.05, -0.66)
H18: at (0.05, -0.79, 1.72)
H19: at (-2.48, 0.45, 0.53)
H20: at (-2.36, -0.15, 2.17)
H21: at (-3.73, -2.75, 0.29)

Bonds of each atom but hydrogen, with their lengths:
C1: C2 1.33, H11 1.08, H12 1.08
C2: C1 1.33, C3 1.49, H13 1.09
C3: C2 1.49, C4 1.52, H14 1.09, H15 1.09
C4: C3 1.52, C5 1.51, H16 1.10, H17 1.10
C5: C4 1.51, F6 1.40, C7 1.50, H18 1.08
F6: C5 1.40
C7: C5 1.50, C8 1.50, H19 1.10, H20 1.09
C8: C7 1.50, O9 1.21, O10 1.35
O9: C8 1.21
O10: C8 1.35, H21 0.96

Angles: C1–C2–C3 125°, C2–C3–C4 113°, C3–C4–C5 113°, C4–C5–F6 108°, C4–C5–C7 114°, F6–C5–C7 107°, C5–C7–C8 113°, C7–C8–O9 126°, C7–C8–O10 112°, O9–C8–O10 123°